## Electron affinities of radicals (calculated, gas phase, 298.15 K, ±0.5 kcal/mol)

radical: anion; electron affinity (kcal/mol)
[CH2]S(=O)(=O)c1ccc(C=O)o1: [CH2-]S(=O)(=O)c1ccc(C=O)o1; 66.5
CSC1=CC(Cl)=N[N]1: CSc1cc(Cl)n[n-]1; 69.0
C=CCCc1cccc(C([NH])=O)c1: C=CCCc1cccc(C([NH-])=O)c1; 70.8